## Reaction enthalpies from bond strengths (calculated, isolated molecules, 298.15 K, bond dissociation enthalpies in kcal/mol, from a machine-learned potential, ±0.5 kcal/mol)

COCC=CN[N+](=O)[O-] + water, O → methanol, CO + O=[N+]([O-])NC=CCO: ΔH 6.1 kcal/mol
  broken: C-O in COCC=CN[N+](=O)[O-] 84.0, O-H in water, O 118.6
  formed: C-O in methanol, CO 91.8, O-H in O=[N+]([O-])NC=CCO 104.7

C=CCSSC + hydrogen, [H][H] → dimethyl disulfide, CSSC + ethylene, C=C: ΔH -5.9 kcal/mol
  broken: C-C in C=CCSSC 95.7, H-H in hydrogen, [H][H] 104.1
  formed: C-H in dimethyl disulfide, CSSC 95.2, C-H in ethylene, C=C 110.5

3-fluoropyridine, Fc1cccnc1 + hydrogen bromide, Br → 3-bromopyridine, Brc1cccnc1 + hydrogen fluoride, F: ΔH -5.4 kcal/mol
  broken: C-F in 3-fluoropyridine, Fc1cccnc1 125.4, Br-H in hydrogen bromide, Br 87.2
  formed: C-Br in 3-bromopyridine, Brc1cccnc1 81.7, F-H in hydrogen fluoride, F 136.3

CSC(C)(C)CC#N + hydrogen bromide, Br → bromomethane, CBr + CC(C)(S)CC#N: ΔH 2.7 kcal/mol
  broken: C-S in CSC(C)(C)CC#N 74.1, Br-H in hydrogen bromide, Br 87.2
  formed: C-Br in bromomethane, CBr 70.2, S-H in CC(C)(S)CC#N 88.4

(2-thienyl)oxirane, c1csc(C2CO2)c1 + chloromethane, CCl → 2-methylthiophene, Cc1cccs1 + chlorooxirane, ClC1CO1: ΔH -0.6 kcal/mol
  broken: C-C in (2-thienyl)oxirane, c1csc(C2CO2)c1 113.3, C-Cl in chloromethane, CCl 83.6
  formed: C-C in 2-methylthiophene, Cc1cccs1 108.3, C-Cl in chlorooxirane, ClC1CO1 89.2

C=CNC(=O)NC + hydrogen chloride, Cl → vinyl chloride, C=CCl + CNC(N)=O: ΔH 6.2 kcal/mol
  broken: C-N in C=CNC(=O)NC 105.0, Cl-H in hydrogen chloride, Cl 103.0
  formed: C-Cl in vinyl chloride, C=CCl 94.6, N-H in CNC(N)=O 107.2